Calculated conformers (gas phase, atoms numbered as in the SMILES, hydrogens last, machine-learned potential, ±0.1 kcal/mol):

COC(=O)c1ccnc(S)c1

conformer: shape | energy above the lowest (kcal/mol)
1: C1-O2-C3-O4 0°; O2-C3-C5-C6 179°; N8-C9-S10-H17 -1° | 0.00
2: C1-O2-C3-O4 0°; O2-C3-C5-C6 0°; N8-C9-S10-H17 1° | 0.08
3: C1-O2-C3-O4 0°; O2-C3-C5-C6 -1°; N8-C9-S10-H17 180° | 0.83
4: C1-O2-C3-O4 0°; O2-C3-C5-C6 177°; N8-C9-S10-H17 -180° | 0.94

18
COC(=O)c1ccnc(S)c1 conformer 1, 0.00 kcal/mol
C -3.414 0.160 -0.451
O -2.035 -0.213 -0.338
C -1.222 0.790 0.014
O -1.596 1.916 0.225
C 0.202 0.357 0.114
C 1.162 1.304 0.462
C 2.480 0.892 0.551
N 2.885 -0.364 0.324
C 1.955 -1.256 -0.006
S 2.466 -2.914 -0.308
C 0.596 -0.949 -0.127
H -3.533 0.925 -1.213
H -3.937 -0.747 -0.729
H -3.778 0.542 0.499
H 0.872 2.326 0.653
H 3.260 1.593 0.816
H 3.759 -2.653 -0.088
H -0.123 -1.706 -0.399

18
COC(=O)c1ccnc(S)c1 conformer 2, 0.08 kcal/mol
C -1.482 -0.405 3.171
O -0.556 -0.087 2.124
C -1.008 -0.347 0.892
O -2.097 -0.805 0.658
C -0.004 -0.006 -0.159
C 1.251 0.519 0.143
C 2.106 0.797 -0.912
N 1.798 0.592 -2.198
C 0.594 0.088 -2.466
S 0.169 -0.192 -4.151
C -0.345 -0.228 -1.482
H -1.726 -1.464 3.146
H -0.975 -0.147 4.093
H -2.393 0.175 3.054
H 1.547 0.703 1.163
H 3.090 1.205 -0.727
H 1.346 0.238 -4.616
H -1.314 -0.637 -1.731

18
COC(=O)c1ccnc(S)c1 conformer 3, 0.83 kcal/mol
C 0.388 0.158 -3.416
O 0.110 -0.355 -2.107
C 0.262 0.538 -1.122
O 0.604 1.680 -1.297
C -0.039 -0.045 0.218
C -0.450 -1.365 0.389
C -0.704 -1.800 1.681
N -0.576 -1.030 2.764
C -0.182 0.230 2.582
S -0.047 1.152 4.076
C 0.099 0.773 1.328
H -0.292 0.972 -3.651
H 1.411 0.521 -3.467
H 0.239 -0.676 -4.091
H -0.566 -2.026 -0.455
H -1.026 -2.817 1.864
H 0.353 2.291 3.503
H 0.416 1.798 1.202

18
COC(=O)c1ccnc(S)c1 conformer 4, 0.94 kcal/mol
C 1.127 2.176 -2.245
O 0.875 1.326 -1.119
C -0.209 0.552 -1.246
O -0.922 0.549 -2.217
C -0.437 -0.304 -0.046
C -1.567 -1.117 -0.014
C -1.769 -1.905 1.107
N -0.938 -1.933 2.153
C 0.140 -1.153 2.106
S 1.163 -1.279 3.534
C 0.438 -0.314 1.030
H 2.014 2.742 -1.988
H 1.294 1.579 -3.137
H 0.281 2.837 -2.412
H -2.256 -1.121 -0.845
H -2.635 -2.549 1.179
H 2.080 -0.393 3.132
H 1.320 0.308 1.027

COc1cc(C#N)ccn1

conformer: shape; energy above the lowest (kcal/mol)
1: C1-O2-C3-C4 -180°; 0.00
2: C1-O2-C3-C4 0°; 3.96

16
COc1cc(C#N)ccn1 conformer 1, 0.00 kcal/mol
C -2.094 -0.873 1.877
O -0.710 -1.027 1.561
C -0.259 -0.329 0.511
C 1.101 -0.484 0.203
C 1.591 0.226 -0.875
C 2.975 0.113 -1.244
N 4.088 0.028 -1.549
C 0.734 1.060 -1.609
C -0.583 1.128 -1.208
N -1.085 0.447 -0.164
H -2.715 -1.202 1.047
H -2.323 0.166 2.100
H -2.257 -1.498 2.748
H 1.724 -1.136 0.795
H 1.095 1.624 -2.453
H -1.285 1.756 -1.740

16
COc1cc(C#N)ccn1 conformer 2, 3.96 kcal/mol
C 1.703 2.120 -0.498
O 1.542 0.887 -1.181
C 0.621 0.033 -0.706
C -0.175 0.303 0.412
C -1.089 -0.672 0.798
C -1.927 -0.443 1.941
N -2.602 -0.256 2.863
C -1.187 -1.860 0.080
C -0.342 -2.010 -1.012
N 0.542 -1.095 -1.402
H 2.009 1.959 0.536
H 0.785 2.707 -0.524
H 2.486 2.649 -1.029
H -0.101 1.223 0.968
H -1.888 -2.630 0.360
H -0.377 -2.914 -1.605

COc1cc(C(=O)O)ccn1

conformer: shape | energy above the lowest (kcal/mol)
1: C1-O2-C3-C4 180°; C4-C5-C6-O7 179°; C5-C6-O8-H16 180° | 0.00
2: C1-O2-C3-C4 180°; C4-C5-C6-O7 -1°; C5-C6-O8-H16 -180° | 0.14
3: C1-O2-C3-C4 0°; C4-C5-C6-O7 -1°; C5-C6-O8-H16 180° | 3.66
4: C1-O2-C3-C4 1°; C4-C5-C6-O7 179°; C5-C6-O8-H16 180° | 3.96

18
COc1cc(C(=O)O)ccn1 conformer 1, 0.00 kcal/mol
C -1.645 -2.076 2.014
O -1.379 -0.725 1.642
C -0.517 -0.547 0.627
C -0.259 0.783 0.259
C 0.626 0.993 -0.777
C 0.978 2.360 -1.247
O 1.760 2.592 -2.132
O 0.327 3.329 -0.575
C 1.222 -0.103 -1.412
C 0.890 -1.363 -0.965
N 0.030 -1.595 0.044
H -2.339 -2.011 2.844
H -2.088 -2.622 1.185
H -0.730 -2.579 2.317
H -0.742 1.594 0.778
H 0.627 4.164 -0.955
H 1.916 0.050 -2.224
H 1.322 -2.243 -1.422

18
COc1cc(C(=O)O)ccn1 conformer 2, 0.14 kcal/mol
C 1.939 -2.444 1.325
O 1.886 -1.355 0.406
C 0.713 -0.708 0.318
C 0.662 0.369 -0.578
C -0.530 1.052 -0.687
C -0.598 2.198 -1.635
O 0.320 2.582 -2.310
O -1.816 2.774 -1.663
C -1.629 0.653 0.084
C -1.460 -0.422 0.931
N -0.308 -1.103 1.056
H 1.729 -2.104 2.337
H 1.217 -3.211 1.054
H 2.950 -2.827 1.252
H 1.527 0.652 -1.157
H -1.754 3.495 -2.302
H -2.574 1.168 0.019
H -2.277 -0.769 1.549

18
COc1cc(C(=O)O)ccn1 conformer 3, 3.66 kcal/mol
C -1.341 0.304 -2.752
O -0.268 -0.579 -2.470
C 0.204 -0.587 -1.209
C -0.309 0.219 -0.190
C 0.269 0.114 1.068
C -0.280 0.972 2.153
O -1.181 1.757 2.011
O 0.341 0.779 3.332
C 1.320 -0.771 1.276
C 1.744 -1.521 0.186
N 1.208 -1.439 -1.030
H -1.056 1.341 -2.571
H -1.565 0.167 -3.804
H -2.220 0.057 -2.156
H -1.124 0.909 -0.337
H -0.085 1.377 3.959
H 1.786 -0.873 2.242
H 2.558 -2.225 0.292

18
COc1cc(C(=O)O)ccn1 conformer 4, 3.96 kcal/mol
C -0.892 -2.645 -1.022
O -1.154 -1.418 -1.680
C -0.691 -0.295 -1.099
C 0.036 -0.291 0.096
C 0.455 0.938 0.588
C 1.236 1.047 1.850
O 1.643 2.081 2.311
O 1.449 -0.147 2.439
C 0.147 2.102 -0.104
C -0.580 1.973 -1.278
N -0.995 0.807 -1.773
H 0.181 -2.831 -0.944
H -1.338 -2.662 -0.027
H -1.348 -3.412 -1.637
H 0.273 -1.196 0.629
H 1.958 0.038 3.238
H 0.467 3.063 0.268
H -0.847 2.848 -1.856

COc1cc(C(C)(C)C)ccn1

1: C1-O2-C3-C4 -180°; C4-C5-C6-C7 3° | 0.00
2: C1-O2-C3-C4 -179°; C4-C5-C6-C7 -59° | 0.41

COc1cc(C(C)=O)ccn1

1: C1-O2-C3-C4 -180°; C4-C5-C6-C7 -1° | 0.00
2: C1-O2-C3-C4 180°; C4-C5-C6-C7 -180° | 0.40

COc1cc(C(C)C)ccn1

1: C1-O2-C3-C4 180°; C4-C5-C6-C7 -118° | 0.00
2: C1-O2-C3-C4 179°; C4-C5-C6-C7 -62° | 0.25
3: C1-O2-C3-C4 -180°; C4-C5-C6-C7 -50° | 0.30
4: C1-O2-C3-C4 -180°; C4-C5-C6-C7 -106° | 0.31